# Reaction enthalpies from bond strengths (calculated, gas phase, 298.15 K, bond dissociation enthalpies in kJ/mol, from a machine-learned potential, ±1.8 kJ/mol)

NCC1=CC1O + water, O → hydrogen peroxide, OO + NCC1=CC1
Broken: O-C in NCC1=CC1O 412, O-H in water, O 496
Formed: O-O in hydrogen peroxide, OO 210, C-H in NCC1=CC1 415
ΔH = 908 - 625 = 283 kJ/mol